## Vibrations (calculated, gas phase, harmonic)

### CS(=O)(=O)[C@H]1C(=O)NC(=O)[C@@H]1c1ccco1, C9H9NO5S

Harmonic vibrations (cm^-1): 21, 37, 53, 76, 102, 145, 151, 185, 193, 241, 273, 302, 328, 352, 434, 489, 496, 551, 600, 606, 623, 644, 660, 697, 710, 752, 775, 823, 835, 855, 885, 891, 903, 943, 964, 986, 990, 1032, 1070, 1100, 1178, 1181, 1190, 1204, 1207, 1241, 1272, 1292, 1331, 1356, 1366, 1382, 1385, 1423, 1456, 1466, 1551, 1654, 1804, 1853, 3063, 3094, 3118, 3169, 3184, 3263, 3274, 3296, 3621
Zero-point energy: 113.9 kcal/mol
Entropy at 298.15 K (vibrations below 60 cm^-1 counted as 60): 504.9 J/(mol K)
Rotational constants (GHz): 0.766, 0.385, 0.328

### Cc1c[nH]c2cc(C3CC3)ccc12, C12H13N

Harmonic vibrations (cm^-1): 54, 95, 134, 147, 198, 224, 238, 279, 312, 350, 416, 458, 460, 533, 592, 613, 646, 650, 764, 767, 786, 792, 799, 821, 827, 856, 901, 928, 960, 968, 1001, 1050, 1058, 1066, 1072, 1094, 1105, 1132, 1170, 1178, 1206, 1231, 1260, 1283, 1330, 1352, 1368, 1405, 1424, 1441, 1475, 1490, 1494, 1507, 1511, 1551, 1604, 1627, 1678, 3031, 3090, 3118, 3144, 3147, 3164, 3170, 3171, 3188, 3229, 3243, 3252, 3699
Zero-point energy: 137.8 kcal/mol
Entropy at 298.15 K (vibrations below 60 cm^-1 counted as 60): 434.2 J/(mol K)
Rotational constants (GHz): 2.260, 0.452, 0.389

### CN(C)c1cc(C(N)=O)c(O)o1, C7H10N2O3

Harmonic vibrations (cm^-1): 60, 93, 108, 142, 187, 225, 227, 241, 260, 289, 329, 348, 387, 448, 467, 543, 597, 626, 657, 691, 708, 734, 780, 795, 831, 928, 1002, 1080, 1083, 1125, 1131, 1158, 1184, 1218, 1258, 1316, 1340, 1373, 1446, 1469, 1481, 1495, 1502, 1508, 1510, 1524, 1627, 1653, 1676, 1717, 2972, 2986, 3092, 3106, 3140, 3162, 3263, 3336, 3611, 3749
Zero-point energy: 110.1 kcal/mol
Entropy at 298.15 K (vibrations below 60 cm^-1 counted as 60): 445.1 J/(mol K)
Rotational constants (GHz): 1.952, 0.580, 0.458

### Nc1cc(S(=O)(=O)N[C@]2(N[C@H]3CCCCN3)CCNCNC2)[nH]n1, C13H26N8O2S

Harmonic vibrations (cm^-1): 23, 27, 37, 52, 60, 73, 93, 110, 136, 158, 177, 194, 220, 241, 247, 255, 265, 283, 294, 313, 327, 339, 349, 356, 387, 412, 415, 444, 458, 468, 489, 496, 519, 543, 553, 570, 580, 608, 625, 653, 667, 685, 722, 747, 750, 770, 785, 798, 805, 822, 833, 854, 866, 892, 903, 925, 936, 945, 958, 968, 987, 994, 1001, 1023, 1066, 1070, 1081, 1088, 1093, 1112, 1131, 1137, 1151, 1152, 1167, 1181, 1185, 1195, 1205, 1211, 1240, 1258, 1273, 1296, 1299, 1301, 1305, 1323, 1340, 1349, 1363, 1370, 1371, 1375, 1389, 1393, 1396, 1404, 1405, 1423, 1430, 1439, 1467, 1470, 1476, 1489, 1491, 1491, 1493, 1501, 1502, 1506, 1517, 1521, 1524, 1554, 1594, 1657, 2979, 2997, 3006, 3014, 3017, 3020, 3023, 3047, 3052, 3073, 3077, 3084, 3089, 3096, 3100, 3104, 3119, 3274, 3490, 3507, 3518, 3544, 3549, 3561, 3665, 3673
Zero-point energy: 270.7 kcal/mol
Entropy at 298.15 K (vibrations below 60 cm^-1 counted as 60): 652.2 J/(mol K)
Rotational constants (GHz): 0.323, 0.183, 0.134

### CC(C)C(=O)CC(=O)O, C6H10O3

Harmonic vibrations (cm^-1): 27, 63, 95, 184, 210, 233, 253, 302, 346, 400, 412, 517, 630, 640, 691, 829, 851, 887, 914, 935, 954, 984, 1079, 1112, 1146, 1200, 1212, 1273, 1319, 1342, 1396, 1414, 1426, 1440, 1459, 1494, 1497, 1512, 1520, 1747, 1840, 3036, 3040, 3043, 3050, 3122, 3128, 3130, 3136, 3139, 3498
Zero-point energy: 98.8 kcal/mol
Entropy at 298.15 K (vibrations below 60 cm^-1 counted as 60): 408.7 J/(mol K)
Rotational constants (GHz): 3.351, 0.911, 0.794

### O=C(O)CCC(=O)OC(=O)CB(O)O, C6H9BO7

Harmonic vibrations (cm^-1): 10, 16, 36, 48, 63, 88, 92, 135, 190, 231, 255, 317, 352, 394, 409, 477, 502, 527, 567, 570, 584, 613, 638, 695, 752, 756, 794, 823, 855, 898, 911, 964, 984, 1033, 1067, 1094, 1115, 1166, 1183, 1186, 1238, 1275, 1311, 1346, 1378, 1400, 1404, 1428, 1464, 1469, 1476, 1789, 1827, 1870, 3040, 3064, 3072, 3094, 3131, 3140, 3734, 3772, 3855
Zero-point energy: 105.7 kcal/mol
Entropy at 298.15 K (vibrations below 60 cm^-1 counted as 60): 516.4 J/(mol K)
Rotational constants (GHz): 1.006, 0.402, 0.323